**Acidities (computed, isolated molecules, 298.15 K, ±0.02 eV)**

CS(=O)(=O)c1cc(-c2ccccc2)ccn1

| ion formed | atom | deprotonation enthalpy (eV) |
| --- | --- | --- |
| [CH2-]S(=O)(=O)c1cc(-c2ccccc2)ccn1 | C | 15.742 |

CC(=O)c1cccc2cc(F)[nH]c12

| ion formed | atom | deprotonation enthalpy (eV) |
| --- | --- | --- |
| CC(=O)c1cccc2cc(F)[n-]c12 | N | 14.567 |

CC(CCC=O)C(=O)O

| ion formed | atom | deprotonation enthalpy (eV) |
| --- | --- | --- |
| CC(CCC=O)C(=O)[O-] | O | 14.673 |
| C[C-](CCC=O)C(=O)O | C | 15.731 |

CS(=O)Cc1ccc(Cl)cc1

| ion formed | atom | deprotonation enthalpy (eV) |
| --- | --- | --- |
| CS(=O)[CH-]c1ccc(Cl)cc1 | C | 15.441 |
| [CH2-]S(=O)Cc1ccc(Cl)cc1 | C | 15.976 |

COC(O)(CC=O)Oc1ccccc1

| ion formed | atom | deprotonation enthalpy (eV) |
| --- | --- | --- |
| COC(O)([CH-]C=O)Oc1ccccc1 | C | 14.836 |

O=CC1CCC(=O)C(Cc2ccccc2)C1

| ion formed | atom | deprotonation enthalpy (eV) |
| --- | --- | --- |
| O=C[C-]1CCC(=O)C(Cc2ccccc2)C1 | C | 15.308 |
| O=CC1CCC(=O)[C-](Cc2ccccc2)C1 | C | 15.362 |
| O=CC1C[CH-]C(=O)C(Cc2ccccc2)C1 | C | 15.447 |

COC(=O)C(CO)CS(C)(=O)=O

| ion formed | atom | deprotonation enthalpy (eV) |
| --- | --- | --- |
| COC(=O)[C-](CO)CS(C)(=O)=O | C | 14.834 |
| COC(=O)C([CH-]S(C)(=O)=O)CO | C | 15.407 |
| COC(=O)C(C[O-])CS(C)(=O)=O | O | 15.413 |
| [CH2-]S(=O)(=O)CC(CO)C(=O)OC | C | 15.468 |